Computed bond dissociation enthalpies (isolated molecules, 298.15 K, from a machine-learned potential, ±0.5 kcal/mol)

**N#Cc1ccc(Cl)s1**

bond: radicals formed | bond dissociation enthalpy (kcal/mol)
C-C: [C]#N + Clc1cc[c]s1 | 136.4
C-Cl: N#Cc1cc[c]s1 + chlorine atom ([Cl]) | 97.3
C-H: N#Cc1[c]cc(Cl)s1 + hydrogen atom ([H]) | 117.1
C-H: N#Cc1c[c]c(Cl)s1 + hydrogen atom ([H]) | 117.9

**N#Cc1ccc(N)s1**

C-C: [C]#N + Nc1cc[c]s1 | 138.7
C-N: N#Cc1cc[c]s1 + amino radical ([NH2]) | 106.6
C-H: N#Cc1[c]cc(N)s1 + hydrogen atom ([H]) | 116.6
C-H: N#Cc1c[c]c(N)s1 + hydrogen atom ([H]) | 116.9
N-H: N#Cc1ccc([NH])s1 + hydrogen atom ([H]) | 82.5

**N#Cc1ccc(O)s1**

C-C: [C]#N + Oc1cc[c]s1 | 138.2
C-O: N#Cc1cc[c]s1 + hydroxyl radical ([OH]) | 111.6
C-H: N#Cc1[c]cc(O)s1 + hydrogen atom ([H]) | 116.8
C-H: N#Cc1c[c]c(O)s1 + hydrogen atom ([H]) | 117.2
O-H: N#Cc1ccc([O])s1 + hydrogen atom ([H]) | 72.3